Calculated geometry and vibrations (isolated molecules, Å, at the energy minimum)

**OCCN1CCCC[C@@H](F)C1, C8H16FNO**

27
OCCN1CCCC[C@@H](F)C1
O 0.5153 -0.3957 -3.0256
C -0.6988 0.2994 -2.8267
C -0.5609 1.2740 -1.6722
N -0.1174 0.5698 -0.4728
C 0.5986 1.4631 0.4307
C 1.0238 0.8013 1.7392
C 1.4509 -0.6616 1.6101
C 0.2710 -1.6281 1.7009
C -0.7045 -1.5660 0.5464
F -1.8220 -2.3275 0.8996
C -1.1921 -0.1774 0.1727
H 0.8505 -0.5591 -2.1358
H -0.9265 0.8379 -3.7452
H -1.5182 -0.4034 -2.6412
H -1.5018 1.8181 -1.5076
H 0.2072 2.0035 -1.9313
H 1.4854 1.8046 -0.1062
H -0.0024 2.3560 0.6623
H 1.8418 1.3960 2.1478
H 0.2149 0.8615 2.4703
H 2.0056 -0.8136 0.6817
H 2.1333 -0.9024 2.4256
H -0.2925 -1.4094 2.6119
H 0.6281 -2.6549 1.7864
H -0.2795 -2.0262 -0.3480
H -1.5902 0.3437 1.0515
H -2.0197 -0.3038 -0.5247

Harmonic vibrations (cm^-1): 59, 65, 126, 148, 174, 237, 291, 304, 320, 385, 396, 412, 471, 502, 520, 529, 576, 790, 820, 843, 888, 910, 918, 946, 976, 1017, 1030, 1062, 1080, 1102, 1121, 1125, 1148, 1180, 1203, 1226, 1242, 1260, 1270, 1308, 1317, 1325, 1340, 1359, 1372, 1376, 1393, 1401, 1416, 1425, 1432, 1448, 1490, 1494, 1496, 1498, 1510, 1520, 1530, 2942, 2968, 3000, 3006, 3033, 3039, 3041, 3055, 3056, 3082, 3085, 3087, 3092, 3097, 3101, 3744
Zero-point energy: 637 kJ/mol
Entropy at 298.15 K (vibrations below 60 cm^-1 counted as 60): 430.1 J/(mol K)
Rotational constants (GHz): 1.346, 0.835, 0.642

**NC(=O)Oc1ncno1, C3H3N3O3**

12
NC(=O)Oc1ncno1
N 0.8654 -1.7809 -0.0134
C -0.3906 -1.8717 -0.4661
O -0.9737 -2.8391 -0.8426
O -1.1153 -0.6501 -0.5005
C -0.6403 0.5213 -0.1303
N 0.5177 0.8700 0.3442
C 0.3355 2.2214 0.5092
N -0.8320 2.6743 0.1688
O -1.5061 1.5151 -0.2702
H 1.2574 -0.9021 0.2890
H 1.3858 -2.6364 0.0185
H 1.0961 2.8782 0.8932

Harmonic vibrations (cm^-1): 43, 72, 224, 308, 363, 396, 443, 580, 636, 638, 754, 774, 791, 878, 920, 940, 975, 1056, 1163, 1219, 1272, 1311, 1378, 1564, 1627, 1639, 1892, 3276, 3518, 3721
Zero-point energy: 206 kJ/mol
Entropy at 298.15 K (vibrations below 60 cm^-1 counted as 60): 361.8 J/(mol K)
Rotational constants (GHz): 5.303, 1.097, 0.909

**CO[C@@H]1CS[C@@H](S)[C@@H](F)[C@@H]1C(F)F, C7H11F3OS2**

24
CO[C@@H]1CS[C@@H](S)[C@@H](F)[C@@H]1C(F)F
C -2.3778 -1.6950 0.1596
O -1.1974 -1.0184 0.5376
C -0.8732 0.0673 -0.3050
C -0.4238 -0.3540 -1.6993
S 1.0056 -1.4523 -1.6848
C 2.1180 -0.4055 -0.7325
S 2.6757 0.9858 -1.7645
C 1.4720 0.0182 0.5790
F 2.4215 0.7385 1.2985
C 0.2141 0.8611 0.4194
C -0.3030 1.3285 1.7700
F 0.4679 2.3316 2.2520
F -1.5561 1.8450 1.6261
H -2.2468 -2.2502 -0.7713
H -2.6073 -2.3973 0.9552
H -3.2080 -0.9921 0.0471
H -1.7522 0.7111 -0.4195
H -1.2115 -0.9039 -2.2119
H -0.2013 0.5356 -2.2887
H 2.9742 -1.0354 -0.4972
H 3.2598 1.6735 -0.7734
H 1.2492 -0.8822 1.1529
H 0.4524 1.7519 -0.1651
H -0.3522 0.5383 2.5160

Harmonic vibrations (cm^-1): 42, 56, 71, 99, 147, 149, 187, 199, 231, 255, 273, 279, 322, 338, 362, 403, 449, 486, 575, 597, 624, 664, 718, 755, 795, 874, 894, 945, 1010, 1035, 1060, 1067, 1106, 1126, 1145, 1151, 1157, 1184, 1202, 1218, 1244, 1256, 1282, 1304, 1321, 1356, 1372, 1387, 1395, 1422, 1442, 1460, 1485, 1504, 1518, 2689, 3009, 3017, 3064, 3073, 3075, 3084, 3095, 3120, 3121, 3146
Zero-point energy: 475 kJ/mol
Entropy at 298.15 K (vibrations below 60 cm^-1 counted as 60): 490.2 J/(mol K)
Rotational constants (GHz): 0.733, 0.579, 0.381

**CC(C)(CCc1ccccc1)c1ccnnc1, C15H18N2**

35
CC(C)(CCc1ccccc1)c1ccnnc1
C -3.0525 -0.1034 0.9529
C -1.6094 -0.4560 0.5644
C -1.1574 -1.6234 1.4370
C -1.6089 -0.8643 -0.9261
C -0.3596 -1.5764 -1.4591
C 0.9317 -0.8160 -1.2988
C 1.0874 0.4567 -1.8526
C 2.2538 1.1831 -1.6548
C 3.2990 0.6376 -0.9137
C 3.1692 -0.6391 -0.3825
C 1.9915 -1.3570 -0.5747
C -0.7437 0.7757 0.7804
C 0.3814 0.8199 1.5760
C 1.0856 2.0218 1.6471
N 0.7360 3.1329 1.0110
N -0.3662 3.1133 0.2564
C -1.0637 1.9899 0.1528
H -3.6828 -0.9899 0.8754
H -3.4702 0.6629 0.3011
H -3.0966 0.2625 1.9787
H -1.2541 -1.3753 2.4946
H -0.1232 -1.9058 1.2471
H -1.7867 -2.4915 1.2374
H -2.4599 -1.5334 -1.0802
H -1.8082 0.0233 -1.5310
H -0.2591 -2.5487 -0.9748
H -0.5279 -1.7804 -2.5194
H 0.2795 0.8945 -2.4254
H 2.3435 2.1781 -2.0674
H 4.2050 1.2049 -0.7549
H 3.9797 -1.0761 0.1844
H 1.8933 -2.3495 -0.1516
H 0.7410 -0.0432 2.1156
H 1.9859 2.1012 2.2412
H -1.9334 2.0713 -0.4866

Harmonic vibrations (cm^-1): 48, 62, 73, 81, 100, 177, 203, 226, 247, 263, 306, 314, 339, 364, 376, 382, 413, 438, 460, 500, 526, 562, 599, 628, 674, 711, 729, 752, 770, 777, 830, 859, 862, 909, 919, 949, 955, 960, 988, 990, 1000, 1006, 1011, 1017, 1028, 1047, 1055, 1068, 1100, 1124, 1142, 1168, 1174, 1193, 1200, 1210, 1233, 1243, 1264, 1320, 1323, 1337, 1355, 1381, 1383, 1390, 1407, 1423, 1480, 1482, 1485, 1492, 1497, 1502, 1510, 1526, 1533, 1592, 1629, 1632, 1653, 3024, 3032, 3034, 3037, 3066, 3085, 3105, 3111, 3118, 3123, 3162, 3169, 3176, 3185, 3186, 3195, 3208, 3214
Zero-point energy: 785 kJ/mol
Entropy at 298.15 K (vibrations below 60 cm^-1 counted as 60): 506.6 J/(mol K)
Rotational constants (GHz): 0.645, 0.516, 0.374

**C=C/C=C(/C(=O)O)C1CC1, C8H10O2**

20
C=C/C=C(/C(=O)O)C1CC1
C 2.0914 0.3806 2.5095
C 1.3822 -0.0638 1.4630
C 0.7457 0.8435 0.5281
C 0.0123 0.4781 -0.5436
C -0.4776 1.5165 -1.4829
O -0.9948 1.2810 -2.5472
O -0.2852 2.7854 -1.0523
C -0.3105 -0.9231 -0.9205
C -0.8986 -1.8761 0.0866
C -1.7507 -1.3353 -1.0232
H 2.5716 -0.3020 3.1943
H 2.2036 1.4401 2.6979
H 1.2874 -1.1260 1.2873
H 0.9003 1.9004 0.7042
H -0.6297 3.3475 -1.7565
H 0.3429 -1.3566 -1.6666
H -1.0822 -1.4968 1.0808
H -0.5914 -2.9099 0.0421
H -2.0253 -1.9905 -1.8345
H -2.4913 -0.5930 -0.7665

Harmonic vibrations (cm^-1): 54, 65, 109, 143, 170, 215, 246, 333, 389, 411, 468, 519, 599, 670, 676, 750, 777, 810, 831, 914, 939, 944, 958, 986, 1032, 1046, 1064, 1086, 1126, 1136, 1173, 1204, 1226, 1237, 1319, 1337, 1377, 1432, 1469, 1474, 1517, 1633, 1684, 1784, 3145, 3149, 3153, 3156, 3181, 3199, 3233, 3246, 3248, 3783
Zero-point energy: 430 kJ/mol
Entropy at 298.15 K (vibrations below 60 cm^-1 counted as 60): 416.0 J/(mol K)
Rotational constants (GHz): 1.621, 1.107, 0.689

**COC(=O)[C@@H]1C[C@@H]1c1ccc([N+](=O)[O-])cc1, C11H11NO4**

27
COC(=O)[C@@H]1C[C@@H]1c1ccc([N+](=O)[O-])cc1
C -0.2359 3.5329 1.3309
O -1.0584 2.8619 0.3682
C -1.3878 1.6060 0.7034
O -1.0350 1.0723 1.7266
C -2.2106 0.9737 -0.3527
C -2.8316 -0.3566 -0.0500
C -1.6803 -0.3154 -0.9965
C -0.3243 -0.8443 -0.7006
C 0.6565 -0.7183 -1.6899
C 1.9457 -1.1851 -1.4887
C 2.2442 -1.7861 -0.2758
N 3.6037 -2.2877 -0.0492
O 4.4212 -2.1346 -0.9457
O 3.8384 -2.8288 1.0214
C 1.2989 -1.9325 0.7258
C 0.0128 -1.4588 0.5058
H -0.7537 3.6050 2.2833
H -0.0508 4.5174 0.9183
H 0.6956 2.9915 1.4714
H -2.7113 1.6595 -1.0176
H -3.8101 -0.5573 -0.4566
H -2.6506 -0.7275 0.9473
H -1.9392 -0.3776 -2.0449
H 0.4035 -0.2475 -2.6304
H 2.7094 -1.0931 -2.2443
H 1.5735 -2.4076 1.6540
H -0.7238 -1.5614 1.2867

Harmonic vibrations (cm^-1): 21, 30, 54, 66, 110, 137, 151, 168, 214, 252, 278, 320, 337, 393, 418, 425, 475, 526, 534, 618, 641, 666, 703, 751, 766, 800, 839, 845, 854, 870, 876, 921, 956, 983, 992, 1035, 1042, 1071, 1088, 1120, 1129, 1134, 1138, 1186, 1188, 1205, 1215, 1242, 1253, 1332, 1348, 1386, 1407, 1430, 1450, 1482, 1497, 1500, 1508, 1543, 1582, 1651, 1654, 1783, 3068, 3151, 3157, 3166, 3183, 3185, 3209, 3223, 3236, 3238, 3253
Zero-point energy: 548 kJ/mol
Entropy at 298.15 K (vibrations below 60 cm^-1 counted as 60): 504.4 J/(mol K)
Rotational constants (GHz): 0.987, 0.283, 0.260